# Bond dissociation enthalpy by substituent (computed, gas phase, 298.15 K, ±2 kJ/mol)

{"substituent": "tert-butyl", "molecule": "CC(C)(C)c1cscc1C=O", "product": "CC(C)(C)c1[c]scc1C=O + [H]", "bond_dissociation_enthalpy_kj_per_mol": 488}
{"substituent": "acetyl", "molecule": "CC(=O)c1cscc1C=O", "product": "CC(=O)c1[c]scc1C=O + [H]", "bond_dissociation_enthalpy_kj_per_mol": 490}
{"substituent": "methylthio", "molecule": "CSc1cscc1C=O", "product": "CSc1[c]scc1C=O + [H]", "bond_dissociation_enthalpy_kj_per_mol": 491}
{"substituent": "isopropyl", "molecule": "CC(C)c1cscc1C=O", "product": "CC(C)c1[c]scc1C=O + [H]", "bond_dissociation_enthalpy_kj_per_mol": 491}
{"substituent": "ethyl", "molecule": "CCc1cscc1C=O", "product": "CCc1[c]scc1C=O + [H]", "bond_dissociation_enthalpy_kj_per_mol": 492}
{"substituent": "cyclopropyl", "molecule": "O=Cc1cscc1C1CC1", "product": "O=Cc1cs[c]c1C1CC1 + [H]", "bond_dissociation_enthalpy_kj_per_mol": 492}
{"substituent": "vinyl", "molecule": "C=Cc1cscc1C=O", "product": "C=Cc1[c]scc1C=O + [H]", "bond_dissociation_enthalpy_kj_per_mol": 492}
{"substituent": "dimethylamino", "molecule": "CN(C)c1cscc1C=O", "product": "CN(C)c1[c]scc1C=O + [H]", "bond_dissociation_enthalpy_kj_per_mol": 493}
{"substituent": "H", "molecule": "O=Cc1ccsc1", "product": "O=Cc1c[c]sc1 + [H]", "bond_dissociation_enthalpy_kj_per_mol": 493}
{"substituent": "methyl", "molecule": "Cc1cscc1C=O", "product": "Cc1[c]scc1C=O + [H]", "bond_dissociation_enthalpy_kj_per_mol": 493}
{"substituent": "aminomethyl", "molecule": "NCc1cscc1C=O", "product": "NCc1[c]scc1C=O + [H]", "bond_dissociation_enthalpy_kj_per_mol": 493}
{"substituent": "phenyl", "molecule": "O=Cc1cscc1-c1ccccc1", "product": "O=Cc1cs[c]c1-c1ccccc1 + [H]", "bond_dissociation_enthalpy_kj_per_mol": 494}
{"substituent": "hydroxymethyl", "molecule": "O=Cc1cscc1CO", "product": "O=Cc1cs[c]c1CO + [H]", "bond_dissociation_enthalpy_kj_per_mol": 495}
{"substituent": "formyl", "molecule": "O=Cc1cscc1C=O", "product": "O=Cc1[c]scc1C=O + [H]", "bond_dissociation_enthalpy_kj_per_mol": 495}
{"substituent": "benzyl", "molecule": "O=Cc1cscc1Cc1ccccc1", "product": "O=Cc1cs[c]c1Cc1ccccc1 + [H]", "bond_dissociation_enthalpy_kj_per_mol": 495}
{"substituent": "acetamido", "molecule": "CC(=O)Nc1cscc1C=O", "product": "CC(=O)Nc1[c]scc1C=O + [H]", "bond_dissociation_enthalpy_kj_per_mol": 496}
{"substituent": "methoxy", "molecule": "COc1cscc1C=O", "product": "COc1[c]scc1C=O + [H]", "bond_dissociation_enthalpy_kj_per_mol": 496}
{"substituent": "methoxycarbonyl", "molecule": "COC(=O)c1cscc1C=O", "product": "COC(=O)c1[c]scc1C=O + [H]", "bond_dissociation_enthalpy_kj_per_mol": 497}
{"substituent": "acetoxy", "molecule": "CC(=O)Oc1cscc1C=O", "product": "CC(=O)Oc1[c]scc1C=O + [H]", "bond_dissociation_enthalpy_kj_per_mol": 497}
{"substituent": "mercapto", "molecule": "O=Cc1cscc1S", "product": "O=Cc1cs[c]c1S + [H]", "bond_dissociation_enthalpy_kj_per_mol": 497}
{"substituent": "amino", "molecule": "Nc1cscc1C=O", "product": "Nc1[c]scc1C=O + [H]", "bond_dissociation_enthalpy_kj_per_mol": 498}
{"substituent": "ethynyl", "molecule": "C#Cc1cscc1C=O", "product": "C#Cc1[c]scc1C=O + [H]", "bond_dissociation_enthalpy_kj_per_mol": 498}
{"substituent": "trifluoromethyl", "molecule": "O=Cc1cscc1C(F)(F)F", "product": "O=Cc1cs[c]c1C(F)(F)F + [H]", "bond_dissociation_enthalpy_kj_per_mol": 500}
{"substituent": "bromo", "molecule": "O=Cc1cscc1Br", "product": "O=Cc1cs[c]c1Br + [H]", "bond_dissociation_enthalpy_kj_per_mol": 500}
{"substituent": "carboxy", "molecule": "O=Cc1cscc1C(=O)O", "product": "O=Cc1cs[c]c1C(=O)O + [H]", "bond_dissociation_enthalpy_kj_per_mol": 500}
{"substituent": "cyano", "molecule": "N#Cc1cscc1C=O", "product": "N#Cc1[c]scc1C=O + [H]", "bond_dissociation_enthalpy_kj_per_mol": 500}
{"substituent": "chloro", "molecule": "O=Cc1cscc1Cl", "product": "O=Cc1cs[c]c1Cl + [H]", "bond_dissociation_enthalpy_kj_per_mol": 501}
{"substituent": "carbamoyl", "molecule": "NC(=O)c1cscc1C=O", "product": "NC(=O)c1[c]scc1C=O + [H]", "bond_dissociation_enthalpy_kj_per_mol": 502}
{"substituent": "hydroxy", "molecule": "O=Cc1cscc1O", "product": "O=Cc1cs[c]c1O + [H]", "bond_dissociation_enthalpy_kj_per_mol": 503}
{"substituent": "methylsulfonyl", "molecule": "CS(=O)(=O)c1cscc1C=O", "product": "CS(=O)(=O)c1[c]scc1C=O + [H]", "bond_dissociation_enthalpy_kj_per_mol": 503}
{"substituent": "fluoro", "molecule": "O=Cc1cscc1F", "product": "O=Cc1cs[c]c1F + [H]", "bond_dissociation_enthalpy_kj_per_mol": 504}
{"substituent": "nitro", "molecule": "O=Cc1cscc1[N+](=O)[O-]", "product": "O=Cc1cs[c]c1[N+](=O)[O-] + [H]", "bond_dissociation_enthalpy_kj_per_mol": 504}

{"substituent": "phenyl", "molecule": "O=C(CN[N+](=O)[O-])OCc1ccccc1", "product": "[O]C(=O)CN[N+](=O)[O-] + [CH2]c1ccccc1", "bond_dissociation_enthalpy_kj_per_mol": 336}
{"substituent": "methylthio", "molecule": "CSCOC(=O)CN[N+](=O)[O-]", "product": "[CH2]SC + [O]C(=O)CN[N+](=O)[O-]", "bond_dissociation_enthalpy_kj_per_mol": 352}
{"substituent": "carboxy", "molecule": "O=C(O)COC(=O)CN[N+](=O)[O-]", "product": "[CH2]C(=O)O + [O]C(=O)CN[N+](=O)[O-]", "bond_dissociation_enthalpy_kj_per_mol": 361}
{"substituent": "trifluoromethyl", "molecule": "O=C(CN[N+](=O)[O-])OCC(F)(F)F", "product": "[O]C(=O)CN[N+](=O)[O-] + [CH2]C(F)(F)F", "bond_dissociation_enthalpy_kj_per_mol": 378}
{"substituent": "amino", "molecule": "NCOC(=O)CN[N+](=O)[O-]", "product": "[CH2]N + [O]C(=O)CN[N+](=O)[O-]", "bond_dissociation_enthalpy_kj_per_mol": 380}
{"substituent": "H", "molecule": "COC(=O)CN[N+](=O)[O-]", "product": "[CH3] + [O]C(=O)CN[N+](=O)[O-]", "bond_dissociation_enthalpy_kj_per_mol": 381}
{"substituent": "acetoxy", "molecule": "CC(=O)OCOC(=O)CN[N+](=O)[O-]", "product": "[CH2]OC(C)=O + [O]C(=O)CN[N+](=O)[O-]", "bond_dissociation_enthalpy_kj_per_mol": 389}
{"substituent": "fluoro", "molecule": "O=C(CN[N+](=O)[O-])OCF", "product": "[O]C(=O)CN[N+](=O)[O-] + [CH2]F", "bond_dissociation_enthalpy_kj_per_mol": 404}

{"substituent": "4-cyanophenyl", "molecule": "CC(=O)OC(CN(C)C)c1ccc(C#N)cc1", "product": "CC([O])=O + CN(C)C[CH]c1ccc(C#N)cc1", "bond_dissociation_enthalpy_kj_per_mol": 321}
{"substituent": "4-aminophenyl", "molecule": "CC(=O)OC(CN(C)C)c1ccc(N)cc1", "product": "CC([O])=O + CN(C)C[CH]c1ccc(N)cc1", "bond_dissociation_enthalpy_kj_per_mol": 324}
{"substituent": "cyano", "molecule": "CC(=O)OC(C#N)CN(C)C", "product": "CC([O])=O + CN(C)C[CH]C#N", "bond_dissociation_enthalpy_kj_per_mol": 324}
{"substituent": "phenyl", "molecule": "CC(=O)OC(CN(C)C)c1ccccc1", "product": "CC([O])=O + CN(C)C[CH]c1ccccc1", "bond_dissociation_enthalpy_kj_per_mol": 327}
{"substituent": "formyl", "molecule": "CC(=O)OC(C=O)CN(C)C", "product": "CC([O])=O + CN(C)C[CH]C=O", "bond_dissociation_enthalpy_kj_per_mol": 329}
{"substituent": "difluoromethyl", "molecule": "CC(=O)OC(CN(C)C)C(F)F", "product": "CC([O])=O + CN(C)C[CH]C(F)F", "bond_dissociation_enthalpy_kj_per_mol": 368}
{"substituent": "H", "molecule": "CC(=O)OCCN(C)C", "product": "CC([O])=O + [CH2]CN(C)C", "bond_dissociation_enthalpy_kj_per_mol": 372}
{"substituent": "propargyl", "molecule": "C#CCC(CN(C)C)OC(C)=O", "product": "C#CC[CH]CN(C)C + CC([O])=O", "bond_dissociation_enthalpy_kj_per_mol": 376}
{"substituent": "methyl", "molecule": "CC(=O)OC(C)CN(C)C", "product": "CC([O])=O + C[CH]CN(C)C", "bond_dissociation_enthalpy_kj_per_mol": 377}
{"substituent": "cyanomethyl", "molecule": "CC(=O)OC(CC#N)CN(C)C", "product": "CC([O])=O + CN(C)C[CH]CC#N", "bond_dissociation_enthalpy_kj_per_mol": 377}